**Reaction thermochemistry, computed (isolated molecules, 298.15 K, machine-learned potential, ±3 kJ/mol)**

reaction	heat of reaction (kJ/mol)
CC(=O)C1COC(=O)C1CF + methylamine, CN → CN=C(C)C1COC(=O)C1CF + water, O	-7
CC(=O)C1COC(=O)C1CF + hydrogen cyanide, C#N → CC(O)(C#N)C1COC(=O)C1CF	-43
CC(=O)C1COC(=O)C1F + methylamine, CN → CN=C(C)C1COC(=O)C1F + water, O	-6
CC(=O)C1COC(=O)C1F + hydroxylamine, NO → CC(=NO)C1COC(=O)C1F + water, O	-45
CC(=O)CC1COC(=O)C1 + chlorine, ClCl → CC(=O)C(Cl)C1COC(=O)C1 + hydrogen chloride, Cl	-112
CC(=O)CC1COC(=O)C1 + hydroxylamine, NO → CC(CC1COC(=O)C1)=NO + water, O	-44
CC(=O)CC1COC(=O)C1c1ccc(Cl)cc1 + hydroxylamine, NO → CC(CC1COC(=O)C1c1ccc(Cl)cc1)=NO + water, O	-48
CC(=O)CC1COC(=O)C1c1ccc(Cl)cc1 + methane, C → ethane, CC + O=CCC1COC(=O)C1c1ccc(Cl)cc1	44